Bond lengths and angles, calculated (isolated molecules, atoms numbered as in the SMILES, hydrogens last)

O=C(OCCl)c1c(Cl)nnnc1NB(O)O:

| bond | length (Å) |
| --- | --- |
| O1=C2 | 1.206 |
| C2-O3 | 1.342 |
| O3-C4 | 1.413 |
| C4-Cl5 | 1.769 |
| C2-C6 | 1.484 |
| C6:C7 | 1.386 |
| C7-Cl8 | 1.712 |
| C7:N9 | 1.335 |
| N9:N10 | 1.316 |
| N10:N11 | 1.307 |
| N11:C12 | 1.353 |
| C12-N13 | 1.348 |
| N13-B14 | 1.463 |
| B14-O15 | 1.347 |
| B14-O16 | 1.359 |
| C12:C6 | 1.414 |
| C4-H17 | 1.081 |
| C4-H18 | 1.083 |
| N13-H19 | 1.010 |
| O15-H20 | 0.970 |
| O16-H21 | 0.958 |

| angle | value (degrees) |
| --- | --- |
| O1-C2-O3 | 123.6 |
| O1-C2-C6 | 123.5 |
| O3-C2-C6 | 112.8 |
| C2-O3-C4 | 115.4 |
| O3-C4-Cl5 | 110.9 |
| C2-C6-C7 | 126.4 |
| C2-C6-C12 | 119.6 |
| C7-C6-C12 | 114.0 |
| C6-C7-Cl8 | 122.8 |
| C6-C7-N9 | 123.7 |
| Cl8-C7-N9 | 113.5 |
| C7-N9-N10 | 118.8 |
| N9-N10-N11 | 122.0 |
| N10-N11-C12 | 121.3 |

O=C(OCCl)c1cc([C@@H](n2ccnc2[N+](=O)[O-])[N+](=O)[O-])ccn1:

| bond | length (Å) |
| --- | --- |
| O1=C2 | 1.202 |
| C2-O3 | 1.344 |
| O3-C4 | 1.408 |
| C4-Cl5 | 1.773 |
| C2-C6 | 1.498 |
| C6:C7 | 1.391 |
| C7:C8 | 1.388 |
| C8-C9 | 1.507 |
| C9-N10 | 1.438 |
| N10:C11 | 1.379 |
| C11:C12 | 1.366 |
| C12:N13 | 1.369 |
| N13:C14 | 1.298 |
| C14-N15 | 1.445 |
| N15=O16 | 1.232 |
| N15-O17 | 1.210 |
| C9-N18 | 1.524 |
| N18=O19 | 1.214 |
| N18-O20 | 1.216 |
| C8:C21 | 1.389 |
| C21:C22 | 1.392 |
| C22:N23 | 1.332 |
| N23:C6 | 1.333 |
| C14:N10 | 1.372 |
| C4-H24 | 1.081 |
| C4-H25 | 1.084 |
| C7-H26 | 1.081 |
| C9-H27 | 1.083 |
| C11-H28 | 1.074 |
| C12-H29 | 1.075 |
| C21-H30 | 1.082 |
| C22-H31 | 1.081 |

| angle | value (degrees) |
| --- | --- |
| O1-C2-O3 | 124.6 |
| O1-C2-C6 | 122.9 |
| O3-C2-C6 | 112.5 |
| C2-O3-C4 | 115.0 |
| O3-C4-Cl5 | 111.0 |
| C2-C6-C7 | 117.2 |
| C2-C6-N23 | 118.8 |
| C7-C6-N23 | 124.0 |
| C6-C7-C8 | 118.2 |
| C7-C8-C9 | 118.8 |
| C7-C8-C21 | 118.6 |
| C9-C8-C21 | 122.5 |
| C8-C9-N10 | 112.1 |
| C8-C9-N18 | 108.5 |

O=C(OCCl)c1cscn1:

| bond | length (Å) |
| --- | --- |
| O1=C2 | 1.203 |
| C2-O3 | 1.351 |
| O3-C4 | 1.404 |
| C4-Cl5 | 1.777 |
| C2-C6 | 1.477 |
| C6:C7 | 1.367 |
| C7:S8 | 1.700 |
| S8:C9 | 1.725 |
| C9:N10 | 1.298 |
| N10:C6 | 1.372 |
| C4-H11 | 1.083 |
| C4-H12 | 1.081 |
| C7-H13 | 1.076 |
| C9-H14 | 1.078 |

| angle | value (degrees) |
| --- | --- |
| O1-C2-O3 | 124.2 |
| O1-C2-C6 | 123.8 |
| O3-C2-C6 | 112.0 |
| C2-O3-C4 | 115.0 |
| O3-C4-Cl5 | 111.2 |
| C2-C6-C7 | 121.6 |
| C2-C6-N10 | 122.5 |
| C7-C6-N10 | 116.0 |
| C6-C7-S8 | 109.6 |
| C7-S8-C9 | 89.3 |
| S8-C9-N10 | 115.4 |
| C9-N10-C6 | 109.7 |

O=C(OCCl)c1nccc(OC[C@@H]2Cc3cn[nH]c3C[C@@H]2S)c1Br:

| bond | length (Å) |
| --- | --- |
| O1=C2 | 1.200 |
| C2-O3 | 1.344 |
| O3-C4 | 1.422 |
| C4-Cl5 | 1.757 |
| C2-C6 | 1.501 |
| C6:N7 | 1.335 |
| N7:C8 | 1.331 |
| C8:C9 | 1.390 |
| C9:C10 | 1.392 |
| C10-O11 | 1.339 |
| O11-C12 | 1.428 |
| C12-C13 | 1.511 |
| C13-C14 | 1.533 |
| C14-C15 | 1.495 |
| C15:C16 | 1.412 |
| C16:N17 | 1.328 |
| N17:N18 | 1.347 |
| N18:C19 | 1.352 |
| C19-C20 | 1.490 |
| C20-C21 | 1.532 |
| C21-S22 | 1.822 |
| C10:C23 | 1.400 |
| C23-Br24 | 1.877 |
| C23:C6 | 1.385 |
| C21-C13 | 1.539 |
| C19:C15 | 1.377 |
| C4-H25 | 1.084 |
| C4-H26 | 1.085 |
| C8-H27 | 1.082 |
| C9-H28 | 1.078 |
| C12-H29 | 1.093 |
| C12-H30 | 1.093 |
| C13-H31 | 1.095 |
| C14-H32 | 1.091 |
| C14-H33 | 1.095 |
| C16-H34 | 1.077 |
| N18-H35 | 1.003 |
| C20-H36 | 1.094 |
| C20-H37 | 1.090 |
| C21-H38 | 1.090 |
| S22-H39 | 1.340 |

| angle | value (degrees) |
| --- | --- |
| O1-C2-O3 | 124.4 |
| O1-C2-C6 | 124.7 |
| O3-C2-C6 | 110.9 |
| C2-O3-C4 | 113.3 |
| O3-C4-Cl5 | 107.2 |
| C2-C6-N7 | 115.2 |
| C2-C6-C23 | 120.9 |
| N7-C6-C23 | 124.0 |
| C6-N7-C8 | 116.6 |
| N7-C8-C9 | 124.3 |
| C8-C9-C10 | 118.7 |
| C9-C10-O11 | 125.2 |
| C9-C10-C23 | 117.5 |
| O11-C10-C23 | 117.3 |

O=C(OCF)[C@@]12CCC[C@@H]([C@@H](O)N3CCCC3)[C@H]1NCSC2:

| bond | length (Å) |
| --- | --- |
| O1=C2 | 1.202 |
| C2-O3 | 1.354 |
| O3-C4 | 1.401 |
| C4-F5 | 1.367 |
| C2-C6 | 1.526 |
| C6-C7 | 1.538 |
| C7-C8 | 1.523 |
| C8-C9 | 1.525 |
| C9-C10 | 1.531 |
| C10-C11 | 1.537 |
| C11-O12 | 1.425 |
| C11-N13 | 1.435 |
| N13-C14 | 1.462 |
| C14-C15 | 1.533 |
| C15-C16 | 1.547 |
| C16-C17 | 1.526 |
| C10-C18 | 1.541 |
| C18-N19 | 1.464 |
| N19-C20 | 1.452 |
| C20-S21 | 1.802 |
| S21-C22 | 1.803 |
| C18-C6 | 1.548 |
| C22-C6 | 1.542 |
| C17-N13 | 1.462 |
| C4-H23 | 1.085 |
| C4-H24 | 1.084 |
| C7-H25 | 1.089 |
| C7-H26 | 1.094 |
| C8-H27 | 1.093 |
| C8-H28 | 1.090 |
| C9-H29 | 1.094 |
| C9-H30 | 1.088 |
| C10-H31 | 1.096 |
| C11-H32 | 1.092 |
| O12-H33 | 0.967 |
| C14-H34 | 1.096 |
| C14-H35 | 1.090 |
| C15-H36 | 1.088 |
| C15-H37 | 1.088 |
| C16-H38 | 1.088 |
| C16-H39 | 1.088 |
| C17-H40 | 1.097 |
| C17-H41 | 1.090 |
| C18-H42 | 1.106 |
| N19-H43 | 1.015 |
| C20-H44 | 1.099 |
| C20-H45 | 1.088 |
| C22-H46 | 1.089 |
| C22-H47 | 1.092 |

| angle | value (degrees) |
| --- | --- |
| O1-C2-O3 | 122.6 |
| O1-C2-C6 | 122.6 |
| O3-C2-C6 | 114.7 |
| C2-O3-C4 | 115.5 |
| O3-C4-F5 | 109.2 |
| C2-C6-C7 | 107.9 |
| C2-C6-C18 | 118.8 |
| C2-C6-C22 | 105.4 |
| C7-C6-C18 | 107.8 |
| C7-C6-C22 | 107.6 |
| C18-C6-C22 | 108.9 |
| C6-C7-C8 | 112.4 |
| C7-C8-C9 | 110.7 |
| C8-C9-C10 | 111.9 |

O=C(OCF)[C@@]12CCC[C@H]([C@@H](O)N3CCCC3)[C@H]1NCSC2:

| bond | length (Å) |
| --- | --- |
| O1=C2 | 1.197 |
| C2-O3 | 1.373 |
| O3-C4 | 1.402 |
| C4-F5 | 1.366 |
| C2-C6 | 1.520 |
| C6-C7 | 1.528 |
| C7-C8 | 1.529 |
| C8-C9 | 1.527 |
| C9-C10 | 1.531 |
| C10-C11 | 1.537 |
| C11-O12 | 1.418 |
| C11-N13 | 1.449 |
| N13-C14 | 1.464 |
| C14-C15 | 1.521 |
| C15-C16 | 1.543 |
| C16-C17 | 1.537 |
| C10-C18 | 1.530 |
| C18-N19 | 1.468 |
| N19-C20 | 1.453 |
| C20-S21 | 1.844 |
| S21-C22 | 1.802 |
| C18-C6 | 1.547 |
| C22-C6 | 1.555 |
| C17-N13 | 1.464 |
| C4-H23 | 1.085 |
| C4-H24 | 1.085 |
| C7-H25 | 1.090 |
| C7-H26 | 1.093 |
| C8-H27 | 1.092 |
| C8-H28 | 1.091 |
| C9-H29 | 1.092 |
| C9-H30 | 1.092 |
| C10-H31 | 1.096 |
| C11-H32 | 1.092 |
| O12-H33 | 0.970 |
| C14-H34 | 1.098 |
| C14-H35 | 1.090 |
| C15-H36 | 1.088 |
| C15-H37 | 1.088 |
| C16-H38 | 1.088 |
| C16-H39 | 1.088 |
| C17-H40 | 1.088 |
| C17-H41 | 1.098 |
| C18-H42 | 1.090 |
| N19-H43 | 1.011 |
| C20-H44 | 1.088 |
| C20-H45 | 1.089 |
| C22-H46 | 1.090 |
| C22-H47 | 1.089 |

| angle | value (degrees) |
| --- | --- |
| O1-C2-O3 | 122.2 |
| O1-C2-C6 | 125.9 |
| O3-C2-C6 | 111.8 |
| C2-O3-C4 | 115.9 |
| O3-C4-F5 | 108.9 |
| C2-C6-C7 | 108.8 |
| C2-C6-C18 | 113.8 |
| C2-C6-C22 | 104.4 |
| C7-C6-C18 | 107.6 |
| C7-C6-C22 | 112.6 |
| C18-C6-C22 | 109.7 |
| C6-C7-C8 | 111.1 |
| C7-C8-C9 | 112.7 |
| C8-C9-C10 | 112.7 |